Calculated enthalpies of isomers of C16H28F2N2O2S (isolated molecules, 298.15 K, machine-learned potential, ±0.3 kcal/mol)

| isomer | enthalpy above the lowest of these (kcal/mol) |
| --- | --- |
| CN[C@H]1[C@@H](C(F)F)C[C@H]2CCC[C@]21NS(=O)(=O)C1CCCCC1 | 0.0 |
| CN[C@H]1[C@H](C(F)F)C[C@H]2CCC[C@]21NS(=O)(=O)C1CCCCC1 | 1.9 |
| CN[C@H]1[C@H](C(F)F)C[C@@H]2CCC[C@]21NS(=O)(=O)C1CCCCC1 | 5.4 |
| CN[C@H]1[C@H](C(F)F)C[C@H]2CCC[C@@]21NS(=O)(=O)C1CCCCC1 | 8.7 |